# Deprotonation enthalpies (computed, gas phase, 298.15 K, ±2 kJ/mol)

## NCCOc1cccc(Cl)c1

ion formed,atom,deprotonation enthalpy (kJ/mol)
[NH-]CCOc1cccc(Cl)c1,N,1620

## NCCOc1cccc(S)c1

ion formed,atom,deprotonation enthalpy (kJ/mol)
NCCOc1cccc([S-])c1,S,1412
[NH-]CCOc1cccc(S)c1,N,1618

## NCOc1cccc(C(N)=O)c1

ion formed,atom,deprotonation enthalpy (kJ/mol)
[NH-]C(=O)c1cccc(OCN)c1,N,1473

## NCOc1cccc(N)c1

ion formed,atom,deprotonation enthalpy (kJ/mol)
[NH-]c1cccc(OCN)c1,N,1523

## NCOc1cccc(O)c1

ion formed,atom,deprotonation enthalpy (kJ/mol)
NCOc1cccc([O-])c1,O,1448

## NCOc1cccc(S)c1

ion formed,atom,deprotonation enthalpy (kJ/mol)
NCOc1cccc([S-])c1,S,1416

## NCc1cccc(OCC(=O)O)c1

ion formed,atom,deprotonation enthalpy (kJ/mol)
NCc1cccc(OCC(=O)[O-])c1,O,1399
NCc1cccc(O[CH-]C(=O)O)c1,C,1502
[NH-]Cc1cccc(OCC(=O)O)c1,N,1599

## NCc1cccc(OCC(N)=O)c1

ion formed,atom,deprotonation enthalpy (kJ/mol)
[NH-]C(=O)COc1cccc(CN)c1,N,1476
NCc1cccc(O[CH-]C(N)=O)c1,C,1539
[NH-]Cc1cccc(OCC(N)=O)c1,N,1579